# Calculated effects of one substituent (isolated molecules, 298.15 K, machine-learned potential, ±0.5 kcal/mol)

## Bond dissociation enthalpy

substituent: molecule; product; bond dissociation enthalpy (kcal/mol)
carbamoyl: NC(=O)CNC(=O)NCCO; NC(=O)CN[C]=O + [NH]CCO; 95.1
acetamido: CC(=O)NCNC(=O)NCCO; CC(=O)NCN[C]=O + [NH]CCO; 96.5
mercapto: O=C(NCS)NCCO; O=[C]NCS + [NH]CCO; 95.4
hydroxymethyl: O=C(NCCO)NCCO; O=[C]NCCO + [NH]CCO; 94.9
bromo: O=C(NCBr)NCCO; O=[C]NCBr + [NH]CCO; 96.4

## Deprotonation enthalpy

substituent: molecule; product; deprotonation enthalpy (kcal/mol)
H: O=CCCC(=O)O; O=CC[CH-]C(=O)O; 358.8
mercapto: O=C(O)CCC(=O)S; O=C(O)[CH-]CC(=O)S; 350.3
4-chlorophenyl: O=C(O)CCC(=O)c1ccc(Cl)cc1; O=C(O)[CH-]CC(=O)c1ccc(Cl)cc1; 352.6
4-(trifluoromethyl)phenyl: O=C(O)CCC(=O)c1ccc(C(F)(F)F)cc1; O=C(O)[CH-]CC(=O)c1ccc(C(F)(F)F)cc1; 350.4
amino: NC(=O)CCC(=O)O; NC(=O)C[CH-]C(=O)O; 354.0

acetamido: COC(=O)CC(=O)c1cccc(NC(C)=O)c1; COC(=O)[CH-]C(=O)c1cccc(NC(C)=O)c1; 338.8
acetyl: COC(=O)CC(=O)c1cccc(C(C)=O)c1; COC(=O)[CH-]C(=O)c1cccc(C(C)=O)c1; 336.1
methylsulfonyl: COC(=O)CC(=O)c1cccc(S(C)(=O)=O)c1; COC(=O)[CH-]C(=O)c1cccc(S(C)(=O)=O)c1; 334.0
carboxy: COC(=O)CC(=O)c1cccc(C(=O)O)c1; COC(=O)[CH-]C(=O)c1cccc(C(=O)O)c1; 337.4
methyl: COC(=O)CC(=O)c1cccc(C)c1; COC(=O)[CH-]C(=O)c1cccc(C)c1; 343.1